# Computed enthalpies of isomers of C10H11N (isolated molecules, 298.15 K, from a machine-learned potential, ±0.2 kcal/mol)

isomer: relative enthalpy (kcal/mol)
C=C(C)[C@H]1C=C[C@H](C#N)C=C1: 0.2
C=C(C)[C@H]1C=C[C@@H](C#N)C=C1: 0.0